## Geometry and vibrations (calculated, gas phase, Å, at the energy minimum)

### CC(=O)NC1CCN(C(C)(C)C)CC1, C11H22N2O

36
C11H22N2O
C -0.6736 -0.3873 1.1637
H 0.1000 1.2852 -1.5499
C -0.9576 -0.5665 -1.3130
H -0.4097 -1.4550 1.2456
H 1.5082 -1.0372 -0.1657
H -3.2040 0.2882 -4.5131
H 2.1199 0.6084 -0.3370
H -0.7154 -1.6311 -1.3226
H -2.5158 -0.8402 0.1463
N 0.5084 0.4490 0.9860
H -2.2558 -0.7250 -5.6254
N -1.8579 -0.3457 -2.4286
C 2.4690 1.5856 1.9158
H -3.5386 -1.4432 -4.6577
H -0.0363 1.9631 3.0411
C -2.7517 -0.6907 -4.6601
H -2.4890 0.4345 -2.3908
C -1.7487 -1.0446 -3.5886
H 1.1950 1.3785 4.1701
C 0.5340 1.0886 3.3543
C 1.2123 0.0234 -0.2212
H -1.1835 -0.1057 2.0803
H 2.0342 2.5032 1.5202
H 0.8666 -0.1002 -2.3448
H 2.6589 -1.1613 1.8103
O -0.9227 -1.9285 -3.7427
C 1.3701 0.5575 2.1889
H -1.9628 0.8318 -0.0304
C -1.6360 -0.2119 -0.0029
C 2.0129 -0.7725 2.5970
C 0.3364 0.2230 -1.4484
H -0.1539 0.3427 3.7479
H 1.2589 -1.5251 2.8279
H 3.2163 1.2218 1.2136
H 2.9875 1.8174 2.8454
H 2.6243 -0.6304 3.4886

Frequencies (harmonic, cm-1): 23, 35, 48, 56, 74, 137, 177, 220, 231, 241, 261, 278, 289, 328, 332, 370, 380, 406, 419, 455, 472, 473, 498, 515, 580, 634, 657, 739, 823, 831, 872, 927, 942, 945, 957, 967, 983, 1000, 1009, 1041, 1044, 1051, 1059, 1096, 1139, 1146, 1172, 1180, 1206, 1246, 1256, 1260, 1269, 1300, 1310, 1324, 1345, 1362, 1374, 1394, 1398, 1402, 1405, 1418, 1419, 1429, 1478, 1478, 1485, 1491, 1493, 1496, 1496, 1506, 1510, 1512, 1519, 1534, 1548, 1742, 2924, 2931, 3022, 3034, 3034, 3039, 3044, 3055, 3061, 3083, 3098, 3108, 3111, 3116, 3118, 3119, 3124, 3132, 3133, 3135, 3158, 3644
Zero-point energy: 8.874 eV
Entropy at 298.15 K (vibrations below 60 cm^-1 counted as 60): 524.1 J/(mol K)
Rotational constants (GHz): 1.889, 0.287, 0.275

### CC(=O)NC1CCN(C(N)=O)CC1, C8H15N3O2

28
C8H15N3O2
H 1.6044 2.3033 0.3384
H 1.9406 -0.5488 -1.8782
C -0.5214 -0.2292 -0.6558
H -4.7014 0.0954 0.4992
H -0.5813 0.0505 -1.7106
O -2.9363 0.8628 -1.4823
C 2.8133 0.0821 1.1925
C -0.1134 1.0097 0.1393
H 1.3428 1.7093 -1.2900
H 2.6420 -1.6071 -0.6432
N 2.9744 1.1849 2.0167
H 3.5900 0.9734 2.7834
N 2.2397 0.3320 -0.0340
H -4.9544 -0.7739 -1.0082
O 3.1551 -1.0314 1.5515
C 0.4989 -1.3456 -0.4853
H 0.5017 -1.6939 0.5518
H -4.1424 -1.5796 0.3513
H 3.1681 2.0658 1.5736
H -0.1482 0.7817 1.2080
N -1.8399 -0.6991 -0.2776
C -2.9695 -0.0831 -0.7128
C -4.2669 -0.6374 -0.1781
C 1.3029 1.4322 -0.2341
H -0.8194 1.8147 -0.0646
C 1.8967 -0.8411 -0.8266
H 0.2384 -2.1908 -1.1240
H -1.9146 -1.4367 0.3995

Frequencies (harmonic, cm-1): 37, 48, 54, 77, 95, 107, 174, 231, 288, 342, 358, 388, 400, 430, 444, 462, 485, 522, 572, 598, 613, 626, 673, 757, 790, 821, 846, 933, 960, 987, 994, 1002, 1026, 1060, 1067, 1119, 1136, 1148, 1187, 1193, 1234, 1263, 1292, 1295, 1319, 1342, 1358, 1379, 1391, 1404, 1409, 1419, 1466, 1479, 1484, 1486, 1495, 1499, 1513, 1547, 1633, 1742, 1752, 3026, 3032, 3044, 3046, 3051, 3057, 3088, 3104, 3137, 3140, 3153, 3154, 3582, 3648, 3696
Zero-point energy: 6.584 eV
Entropy at 298.15 K (vibrations below 60 cm^-1 counted as 60): 482.9 J/(mol K)
Rotational constants (GHz): 1.880, 0.381, 0.366